Electron affinities of radicals (calculated, gas phase, 298.15 K, ±0.4 kcal/mol)

{"radical": "O=C([CH][SiH3])NO", "anion": "O=C([CH-][SiH3])NO", "electron_affinity_kcal_per_mol": 59.1}
{"radical": "O=C(C[SiH3])[N]O", "anion": "O=C(C[SiH3])[N-]O", "electron_affinity_kcal_per_mol": 58.4}
{"radical": "[O]NC(=O)C[SiH3]", "anion": "O=C(C[SiH3])N[O-]", "electron_affinity_kcal_per_mol": 41.0}
{"radical": "O=C[CH]C(=O)NO", "anion": "O=C[CH-]C(=O)NO", "electron_affinity_kcal_per_mol": 72.1}
{"radical": "O=CCC(=O)[N]O", "anion": "O=CCC(=O)[N-]O", "electron_affinity_kcal_per_mol": 65.7}
{"radical": "[O]NC(=O)CC=O", "anion": "O=CCC(=O)N[O-]", "electron_affinity_kcal_per_mol": 48.4}